Computed bond strengths of CSc1nc(C(C)C)co1 (gas phase, 298.15 K, ±0.02 eV):

bond	radicals formed	bond dissociation enthalpy (eV)
C-S	methyl radical, [CH3] + CC(C)c1coc([S])n1	2.937
C-C	C[CH]c1coc(SC)n1 + methyl radical, [CH3]	3.362
C-H	CSc1nc([C](C)C)co1 + hydrogen atom, [H]	3.728
C-S	C[S] + CC(C)c1co[c]n1	4.056
C-H	[CH2]Sc1nc(C(C)C)co1 + hydrogen atom, [H]	4.159
C-H	[CH2]C(C)c1coc(SC)n1 + hydrogen atom, [H]	4.451
C-C	CSc1n[c]co1 + isopropyl radical, C[CH]C	4.754
C-H	CSc1nc(C(C)C)[c]o1 + hydrogen atom, [H]	5.277